Bonds broken and formed (computed, isolated molecules, 298.15 K, bond dissociation enthalpies in kJ/mol, ±2 kJ/mol)

O=C1CCCC1C1CC1 + hydrogen fluoride (F) -> fluorocyclopropane (FC1CC1) + cyclopentanone (O=C1CCCC1); broken C-C in O=C1CCCC1C1CC1 376, F-H in hydrogen fluoride (F) 570; formed C-F in fluorocyclopropane (FC1CC1) 501, C-H in cyclopentanone (O=C1CCCC1) 384; ΔH 946 - 885 = 61 kJ/mol